## Conformers (computed, isolated molecules, atoms numbered as in the SMILES, hydrogens last, ±0.004 eV)

### NCc1cncc(S[C@H]2CCCC[C@@H]3SCCC[C@H]32)c1

conformer: shape | relative energy (eV)
1: H21-N1-C2-C3 59°; N1-C2-C3-C4 98°; C6-C7-S8-C9 69°; C7-S8-C9-C10 65°; C13 on C14 equatorial; C9 on C19 equatorial | 0.000
2: H21-N1-C2-C3 -175°; N1-C2-C3-C4 -139°; C6-C7-S8-C9 -62°; C7-S8-C9-C10 158°; C13 on C14 equatorial; C9 on C19 equatorial | 0.002
3: H21-N1-C2-C3 58°; N1-C2-C3-C4 -95°; C6-C7-S8-C9 -108°; C7-S8-C9-C10 70°; C13 on C14 equatorial; C9 on C19 equatorial | 0.002
4: H21-N1-C2-C3 58°; N1-C2-C3-C4 91°; C6-C7-S8-C9 -106°; C7-S8-C9-C10 68°; C13 on C14 equatorial; C9 on C19 equatorial | 0.005
5: H21-N1-C2-C3 -69°; N1-C2-C3-C4 148°; C6-C7-S8-C9 133°; C7-S8-C9-C10 178°; C13 on C14 equatorial; C9 on C19 equatorial | 0.012

### O=C(O)[C@H](Cl)C[N+](=O)[O-]

1: O1-C2-O3-H10 -1°; O1-C2-C4-Cl5 96°; C2-C4-C6-N7 -67°; C4-C6-N7-O8 -3° | 0.000
2: O1-C2-O3-H10 -2°; O1-C2-C4-Cl5 116°; C2-C4-C6-N7 -173°; C4-C6-N7-O8 45° | 0.046
3: O1-C2-O3-H10 2°; O1-C2-C4-Cl5 -103°; C2-C4-C6-N7 -173°; C4-C6-N7-O8 -140° | 0.099
4: O1-C2-O3-H10 -177°; O1-C2-C4-Cl5 167°; C2-C4-C6-N7 -168°; C4-C6-N7-O8 -144° | 0.121
5: O1-C2-O3-H10 0°; O1-C2-C4-Cl5 -116°; C2-C4-C6-N7 -64°; C4-C6-N7-O8 -80° | 0.129

### C#CCC(=O)SC[C@H]1CO1

1: C2-C3-C4-O5 100°; C3-C4-S6-C7 176°; C4-S6-C7-C8 -86°; S6-C7-C8-C9 99° | 0.000
2: C2-C3-C4-O5 8°; C3-C4-S6-C7 -179°; C4-S6-C7-C8 -87°; S6-C7-C8-C9 100° | 0.009
3: C2-C3-C4-O5 -89°; C3-C4-S6-C7 -179°; C4-S6-C7-C8 -87°; S6-C7-C8-C9 100° | 0.010
4: C2-C3-C4-O5 -91°; C3-C4-S6-C7 -178°; C4-S6-C7-C8 -80°; S6-C7-C8-C9 -144° | 0.018
5: C2-C3-C4-O5 -7°; C3-C4-S6-C7 179°; C4-S6-C7-C8 80°; S6-C7-C8-C9 90° | 0.024